**Calculated bonds broken and formed (isolated molecules, 298.15 K, bond dissociation enthalpies in kcal/mol, ±0.6 kcal/mol)**

CC(=O)C(=O)CCC(=O)N(C)C + Br → CC(=O)Br + CN(C)C(=O)CCC=O: ΔH 3.7 kcal/mol
  broken: C-C in CC(=O)C(=O)CCC(=O)N(C)C 75.9, Br-H in Br 87.2
  formed: C-Br in CC(=O)Br 69.3, C-H in CN(C)C(=O)CCC=O 90.1